# Isomers of C58 with a closed shell (from a machine-learned potential, ±4 kcal/mol), computed

C58 no. 241: pairs of pentagons that share an edge 10; roundness (shortest over longest axis) 0.61; energy above the lowest C58 cage with a closed shell 138.3 kcal/mol. C58 no. 1056: pairs of pentagons that share an edge 6; roundness (shortest over longest axis) 0.75; energy above the lowest C58 cage with a closed shell 54.7 kcal/mol. C58 no. 746: pairs of pentagons that share an edge 9; roundness (shortest over longest axis) 0.70; energy above the lowest C58 cage with a closed shell 114.6 kcal/mol. C58 no. 477: pairs of pentagons that share an edge 8; roundness (shortest over longest axis) 0.66; energy above the lowest C58 cage with a closed shell 112.6 kcal/mol. C58 no. 929: pairs of pentagons that share an edge 8; roundness (shortest over longest axis) 0.73; energy above the lowest C58 cage with a closed shell 105.6 kcal/mol. C58 no. 1193: pairs of pentagons that share an edge 5; roundness (shortest over longest axis) 0.81; energy above the lowest C58 cage with a closed shell 24.3 kcal/mol. C58 no. 871: pairs of pentagons that share an edge 7; roundness (shortest over longest axis) 0.69; energy above the lowest C58 cage with a closed shell 86.7 kcal/mol. C58 no. 178: pairs of pentagons that share an edge 11; roundness (shortest over longest axis) 0.64; energy above the lowest C58 cage with a closed shell 159.1 kcal/mol. C58 no. 716: pairs of pentagons that share an edge 9; roundness (shortest over longest axis) 0.72; energy above the lowest C58 cage with a closed shell 117.4 kcal/mol. C58 no. 160: pairs of pentagons that share an edge 9; roundness (shortest over longest axis) 0.66; energy above the lowest C58 cage with a closed shell 107.5 kcal/mol. C58 no. 727: pairs of pentagons that share an edge 9; roundness (shortest over longest axis) 0.81; energy above the lowest C58 cage with a closed shell 101.3 kcal/mol. C58 no. 1142: pairs of pentagons that share an edge 7; roundness (shortest over longest axis) 0.83; energy above the lowest C58 cage with a closed shell 74.7 kcal/mol. C58 no. 368: pairs of pentagons that share an edge 9; roundness (shortest over longest axis) 0.68; energy above the lowest C58 cage with a closed shell 104.4 kcal/mol. C58 no. 952: pairs of pentagons that share an edge 8; roundness (shortest over longest axis) 0.80; energy above the lowest C58 cage with a closed shell 90.1 kcal/mol. C58 no. 711: pairs of pentagons that share an edge 6; roundness (shortest over longest axis) 0.73; energy above the lowest C58 cage with a closed shell 52.5 kcal/mol. C58 no. 270: pairs of pentagons that share an edge 9; roundness (shortest over longest axis) 0.65; energy above the lowest C58 cage with a closed shell 124.9 kcal/mol. C58 no. 498: pairs of pentagons that share an edge 9; roundness (shortest over longest axis) 0.65; energy above the lowest C58 cage with a closed shell 136.2 kcal/mol. C58 no. 233: pairs of pentagons that share an edge 11; roundness (shortest over longest axis) 0.60; energy above the lowest C58 cage with a closed shell 158.7 kcal/mol. C58 no. 650: pairs of pentagons that share an edge 8; roundness (shortest over longest axis) 0.74; energy above the lowest C58 cage with a closed shell 97.7 kcal/mol. C58 no. 174: pairs of pentagons that share an edge 8; roundness (shortest over longest axis) 0.69; energy above the lowest C58 cage with a closed shell 77.7 kcal/mol. C58 no. 568: pairs of pentagons that share an edge 7; roundness (shortest over longest axis) 0.71; energy above the lowest C58 cage with a closed shell 74.7 kcal/mol. C58 no. 693: pairs of pentagons that share an edge 8; roundness (shortest over longest axis) 0.80; energy above the lowest C58 cage with a closed shell 79.3 kcal/mol. C58 no. 1141: pairs of pentagons that share an edge 6; roundness (shortest over longest axis) 0.86; energy above the lowest C58 cage with a closed shell 51.4 kcal/mol. C58 no. 603: pairs of pentagons that share an edge 8; roundness (shortest over longest axis) 0.73; energy above the lowest C58 cage with a closed shell 99.7 kcal/mol. C58 no. 875: pairs of pentagons that share an edge 8; roundness (shortest over longest axis) 0.75; energy above the lowest C58 cage with a closed shell 100.2 kcal/mol. C58 no. 811: pairs of pentagons that share an edge 7; roundness (shortest over longest axis) 0.75; energy above the lowest C58 cage with a closed shell 74.5 kcal/mol. C58 no. 143: pairs of pentagons that share an edge 9; roundness (shortest over longest axis) 0.69; energy above the lowest C58 cage with a closed shell 94.2 kcal/mol. C58 no. 332: pairs of pentagons that share an edge 9; roundness (shortest over longest axis) 0.63; energy above the lowest C58 cage with a closed shell 118.8 kcal/mol. C58 no. 717: pairs of pentagons that share an edge 7; roundness (shortest over longest axis) 0.76; energy above the lowest C58 cage with a closed shell 69.2 kcal/mol. C58 no. 893: pairs of pentagons that share an edge 6; roundness (shortest over longest axis) 0.74; energy above the lowest C58 cage with a closed shell 41.1 kcal/mol.